# Tautomers (computed, isolated molecules, 298.15 K, machine-learned potential, ±1.9 kJ/mol)

tautomer A          tautomer B          ΔH (A to B) (kJ/mol)  ΔG (A to B) (kJ/mol)  B at equilibrium (%)
N#CC(O)=COC(F)(F)F  N#CC(=O)COC(F)(F)F  -12                   -12                   >99